# Computed bond dissociation enthalpy by substituent (gas phase, 298.15 K, from a machine-learned potential, ±2 kJ/mol)

{"substituent": "cyano", "molecule": "CN(C)CC(N)C#N", "product": "CN(C)[CH]C(N)C#N + [H]", "bond_dissociation_enthalpy_kj_per_mol": 386.6}
{"substituent": "methoxymethyl", "molecule": "COCC(N)CN(C)C", "product": "COCC(N)[CH]N(C)C + [H]", "bond_dissociation_enthalpy_kj_per_mol": 387.8}
{"substituent": "H", "molecule": "CN(C)CCN", "product": "CN(C)[CH]CN + [H]", "bond_dissociation_enthalpy_kj_per_mol": 388.1}
{"substituent": "cyanomethyl", "molecule": "CN(C)CC(N)CC#N", "product": "CN(C)[CH]C(N)CC#N + [H]", "bond_dissociation_enthalpy_kj_per_mol": 388.8}
{"substituent": "fluoromethyl", "molecule": "CN(C)CC(N)CF", "product": "CN(C)[CH]C(N)CF + [H]", "bond_dissociation_enthalpy_kj_per_mol": 389.0}
{"substituent": "ethyl", "molecule": "CCC(N)CN(C)C", "product": "CCC(N)[CH]N(C)C + [H]", "bond_dissociation_enthalpy_kj_per_mol": 392.2}
{"substituent": "carbamoyl", "molecule": "CN(C)CC(N)C(N)=O", "product": "CN(C)[CH]C(N)C(N)=O + [H]", "bond_dissociation_enthalpy_kj_per_mol": 398.8}

{"substituent": "isopropyl", "molecule": "CC(C)c1ccc(S(C)(=O)=O)[nH]1", "product": "CC(C)c1c[c]c(S(C)(=O)=O)[nH]1 + [H]", "bond_dissociation_enthalpy_kj_per_mol": 503.6}
{"substituent": "methoxy", "molecule": "COc1ccc(S(C)(=O)=O)[nH]1", "product": "COc1c[c]c(S(C)(=O)=O)[nH]1 + [H]", "bond_dissociation_enthalpy_kj_per_mol": 503.8}
{"substituent": "dihydroxyboryl", "molecule": "CS(=O)(=O)c1ccc(B(O)O)[nH]1", "product": "CS(=O)(=O)c1[c]cc(B(O)O)[nH]1 + [H]", "bond_dissociation_enthalpy_kj_per_mol": 504.5}
{"substituent": "H", "molecule": "CS(=O)(=O)c1ccc[nH]1", "product": "CS(=O)(=O)c1[c]cc[nH]1 + [H]", "bond_dissociation_enthalpy_kj_per_mol": 504.6}
{"substituent": "acetyl", "molecule": "CC(=O)c1ccc(S(C)(=O)=O)[nH]1", "product": "CC(=O)c1c[c]c(S(C)(=O)=O)[nH]1 + [H]", "bond_dissociation_enthalpy_kj_per_mol": 504.9}
{"substituent": "fluoro", "molecule": "CS(=O)(=O)c1ccc(F)[nH]1", "product": "CS(=O)(=O)c1[c]cc(F)[nH]1 + [H]", "bond_dissociation_enthalpy_kj_per_mol": 505.0}
{"substituent": "methoxycarbonyl", "molecule": "COC(=O)c1ccc(S(C)(=O)=O)[nH]1", "product": "COC(=O)c1c[c]c(S(C)(=O)=O)[nH]1 + [H]", "bond_dissociation_enthalpy_kj_per_mol": 505.3}
{"substituent": "ethynyl", "molecule": "C#Cc1ccc(S(C)(=O)=O)[nH]1", "product": "C#Cc1c[c]c(S(C)(=O)=O)[nH]1 + [H]", "bond_dissociation_enthalpy_kj_per_mol": 505.5}
{"substituent": "formyl", "molecule": "CS(=O)(=O)c1ccc(C=O)[nH]1", "product": "CS(=O)(=O)c1[c]cc(C=O)[nH]1 + [H]", "bond_dissociation_enthalpy_kj_per_mol": 505.7}

{"substituent": "bromo", "molecule": "CC(CBr)CCO", "product": "C[CH]CBr + [CH2]CO", "bond_dissociation_enthalpy_kj_per_mol": 356.8}
{"substituent": "tert-butyl", "molecule": "CC(CCO)CC(C)(C)C", "product": "C[CH]CC(C)(C)C + [CH2]CO", "bond_dissociation_enthalpy_kj_per_mol": 358.6}
{"substituent": "mercapto", "molecule": "CC(CS)CCO", "product": "C[CH]CS + [CH2]CO", "bond_dissociation_enthalpy_kj_per_mol": 363.0}
{"substituent": "isopropyl", "molecule": "CC(C)CC(C)CCO", "product": "C[CH]CC(C)C + [CH2]CO", "bond_dissociation_enthalpy_kj_per_mol": 363.2}
{"substituent": "methyl", "molecule": "CCC(C)CCO", "product": "C[CH]CC + [CH2]CO", "bond_dissociation_enthalpy_kj_per_mol": 363.3}
{"substituent": "ethyl", "molecule": "CCCC(C)CCO", "product": "C[CH]CCC + [CH2]CO", "bond_dissociation_enthalpy_kj_per_mol": 363.6}
{"substituent": "trifluoromethyl", "molecule": "CC(CCO)CC(F)(F)F", "product": "C[CH]CC(F)(F)F + [CH2]CO", "bond_dissociation_enthalpy_kj_per_mol": 364.3}
{"substituent": "H", "molecule": "CC(C)CCO", "product": "C[CH]C + [CH2]CO", "bond_dissociation_enthalpy_kj_per_mol": 365.3}
{"substituent": "cyclopropyl", "molecule": "CC(CCO)CC1CC1", "product": "C[CH]CC1CC1 + [CH2]CO", "bond_dissociation_enthalpy_kj_per_mol": 365.4}
{"substituent": "chloro", "molecule": "CC(CCl)CCO", "product": "C[CH]CCl + [CH2]CO", "bond_dissociation_enthalpy_kj_per_mol": 366.2}
{"substituent": "methylthio", "molecule": "CSCC(C)CCO", "product": "C[CH]CSC + [CH2]CO", "bond_dissociation_enthalpy_kj_per_mol": 366.3}
{"substituent": "hydroxymethyl", "molecule": "CC(CCO)CCO", "product": "C[CH]CCO + [CH2]CO", "bond_dissociation_enthalpy_kj_per_mol": 367.0}
{"substituent": "benzyl", "molecule": "CC(CCO)CCc1ccccc1", "product": "C[CH]CCc1ccccc1 + [CH2]CO", "bond_dissociation_enthalpy_kj_per_mol": 367.8}
{"substituent": "vinyl", "molecule": "C=CCC(C)CCO", "product": "C=CC[CH]C + [CH2]CO", "bond_dissociation_enthalpy_kj_per_mol": 368.5}
{"substituent": "phenyl", "molecule": "CC(CCO)Cc1ccccc1", "product": "C[CH]Cc1ccccc1 + [CH2]CO", "bond_dissociation_enthalpy_kj_per_mol": 369.4}
{"substituent": "methylsulfonyl", "molecule": "CC(CCO)CS(C)(=O)=O", "product": "C[CH]CS(C)(=O)=O + [CH2]CO", "bond_dissociation_enthalpy_kj_per_mol": 370.0}
{"substituent": "carboxy", "molecule": "CC(CCO)CC(=O)O", "product": "C[CH]CC(=O)O + [CH2]CO", "bond_dissociation_enthalpy_kj_per_mol": 370.9}
{"substituent": "nitro", "molecule": "CC(CCO)C[N+](=O)[O-]", "product": "C[CH]C[N+](=O)[O-] + [CH2]CO", "bond_dissociation_enthalpy_kj_per_mol": 371.0}
{"substituent": "fluoro", "molecule": "CC(CF)CCO", "product": "C[CH]CF + [CH2]CO", "bond_dissociation_enthalpy_kj_per_mol": 372.1}
{"substituent": "aminomethyl", "molecule": "CC(CCN)CCO", "product": "C[CH]CCN + [CH2]CO", "bond_dissociation_enthalpy_kj_per_mol": 372.1}
{"substituent": "ethynyl", "molecule": "C#CCC(C)CCO", "product": "C#CC[CH]C + [CH2]CO", "bond_dissociation_enthalpy_kj_per_mol": 374.4}
{"substituent": "hydroxy", "molecule": "CC(CO)CCO", "product": "C[CH]CO + [CH2]CO", "bond_dissociation_enthalpy_kj_per_mol": 375.3}
{"substituent": "formyl", "molecule": "CC(CC=O)CCO", "product": "C[CH]CC=O + [CH2]CO", "bond_dissociation_enthalpy_kj_per_mol": 375.9}
{"substituent": "acetoxy", "molecule": "CC(=O)OCC(C)CCO", "product": "C[CH]COC(C)=O + [CH2]CO", "bond_dissociation_enthalpy_kj_per_mol": 376.7}
{"substituent": "cyano", "molecule": "CC(CC#N)CCO", "product": "C[CH]CC#N + [CH2]CO", "bond_dissociation_enthalpy_kj_per_mol": 378.3}
{"substituent": "acetyl", "molecule": "CC(=O)CC(C)CCO", "product": "C[CH]CC(C)=O + [CH2]CO", "bond_dissociation_enthalpy_kj_per_mol": 378.5}
{"substituent": "methoxy", "molecule": "COCC(C)CCO", "product": "C[CH]COC + [CH2]CO", "bond_dissociation_enthalpy_kj_per_mol": 379.4}
{"substituent": "methoxycarbonyl", "molecule": "COC(=O)CC(C)CCO", "product": "C[CH]CC(=O)OC + [CH2]CO", "bond_dissociation_enthalpy_kj_per_mol": 379.7}
{"substituent": "dimethylamino", "molecule": "CC(CCO)CN(C)C", "product": "C[CH]CN(C)C + [CH2]CO", "bond_dissociation_enthalpy_kj_per_mol": 381.3}
{"substituent": "carbamoyl", "molecule": "CC(CCO)CC(N)=O", "product": "C[CH]CC(N)=O + [CH2]CO", "bond_dissociation_enthalpy_kj_per_mol": 381.5}
{"substituent": "amino", "molecule": "CC(CN)CCO", "product": "C[CH]CN + [CH2]CO", "bond_dissociation_enthalpy_kj_per_mol": 382.1}
{"substituent": "acetamido", "molecule": "CC(=O)NCC(C)CCO", "product": "C[CH]CNC(C)=O + [CH2]CO", "bond_dissociation_enthalpy_kj_per_mol": 384.7}